# Computed tautomeric equilibria (isolated molecules, 298.15 K, from a machine-learned potential, ±0.7 kcal/mol)

tautomer A	tautomer B	ΔH (A to B) (kcal/mol)	ΔG (A to B) (kcal/mol)
C=CCOC(O)C(N)=Cc1ccccc1	C=CCOC(=O)C(N)Cc1ccccc1	-19.9	-19.9
C=CCOC(O)=C(N)Cc1ccccc1	C=CCOC(=O)C(N)Cc1ccccc1	-22.7	-22.8
C=CCOC(O)C(=N)Cc1ccccc1	C=CCOC(=O)C(N)Cc1ccccc1	-18.5	-19.0